Calculated forces (±0.009 eV/Å), one bond to hydrogen stretched or pressed. Atoms in the order of the SMILES, hydrogens last

molecule           bond    relaxed length (Å)  length (Å)  force on H, away from its neighbour (eV/Å)  energy above the relaxed shape (eV)
CO/C(CC=O)=N\CCCl  C9–H20  1.08                1.20        -2.69                                       0.16